Reaction enthalpies from bond strengths (calculated, gas phase, 298.15 K, bond dissociation enthalpies in kcal/mol, machine-learned potential, ±0.6 kcal/mol)

OOCC=Cc1ccc(F)cc1 + S → Fc1ccc(C=CCS)cc1 + OO; broken C-O in OOCC=Cc1ccc(F)cc1 50.9, S-H in S 90.9; formed C-S in Fc1ccc(C=CCS)cc1 56.2, O-H in OO 86.9; ΔH 141.8 - 143.1 = -1.3 kcal/mol

CC(C)(C)c1oc(C(=O)O)cc1CN + CCl → C + CC(C)(C)c1oc(C(=O)O)c(Cl)c1CN; broken H-C in CC(C)(C)c1oc(C(=O)O)cc1CN 119.8, C-Cl in CCl 83.6; formed H-C in C 104.7, C-Cl in CC(C)(C)c1oc(C(=O)O)c(Cl)c1CN 101.3; ΔH 203.4 - 206.0 = -2.6 kcal/mol